Bond dissociation enthalpy by substituent, computed (gas phase, 298.15 K, machine-learned potential, ±2 kJ/mol)

substituent: molecule; product; bond dissociation enthalpy (kJ/mol)
amino: Nc1ccc(OO)cc1; Nc1c[c]c(OO)cc1 + [H]; 478
H: OOc1ccccc1; OOc1[c]cccc1 + [H]; 478
formyl: O=Cc1ccc(OO)cc1; O=Cc1c[c]c(OO)cc1 + [H]; 479
benzyl: OOc1ccc(Cc2ccccc2)cc1; OOc1[c]cc(Cc2ccccc2)cc1 + [H]; 479
cyclopropyl: OOc1ccc(C2CC2)cc1; OOc1[c]cc(C2CC2)cc1 + [H]; 479
ethynyl: C#Cc1ccc(OO)cc1; C#Cc1c[c]c(OO)cc1 + [H]; 479
hydroxymethyl: OCc1ccc(OO)cc1; OCc1c[c]c(OO)cc1 + [H]; 479
fluoro: OOc1ccc(F)cc1; OOc1[c]cc(F)cc1 + [H]; 480